A relaxed molecule, calculated positions (Å). Atoms in the order of the SMILES, hydrogens last

## O=C=C(C[N+](=O)[O-])C(=O)O

atom x y z
O1 1.303 0.042 2.480
C2 0.799 0.186 1.459
C3 0.212 0.362 0.276
C4 -1.198 -0.037 0.040
N5 -1.395 -1.535 0.102
O6 -2.246 -2.007 -0.628
O7 -0.729 -2.152 0.917
C8 1.018 0.865 -0.832
O9 0.612 1.008 -1.956
O10 2.278 1.161 -0.451
H11 -1.893 0.348 0.782
H12 -1.501 0.277 -0.953
H13 2.736 1.481 -1.237

Bonds of each atom but hydrogen, with their lengths:
O1: C2 1.148
C2: O1 1.148, C3 1.332
C3: C2 1.332, C4 1.484, C8 1.460
C4: C3 1.484, N5 1.512, H11 1.087, H12 1.085
N5: C4 1.512, O6 1.217, O7 1.220
O6: N5 1.217
O7: N5 1.220
C8: C3 1.460, O9 1.204, O10 1.349
O9: C8 1.204
O10: C8 1.349, H13 0.964